Enthalpies of homolysis (computed, isolated molecules, 298.15 K, some bonds left out, ±0.5 kcal/mol)

C#CCNCCN:

bond: radicals formed; enthalpy of homolysis (kcal/mol)
- C-N: C#C[CH2] + [NH]CCN; 70.9
- C-C: C#CCN[CH2] + [CH2]N; 77.3
- C-H: C#C[CH]NCCN + [H]; 80.5
- C-N: C#CC[NH] + [CH2]CN; 85.7
- C-N: C#CCNC[CH2] + [NH2]; 86.9
- C-H: C#CCNC[CH]N + [H]; 91.3
- C-H: C#CCN[CH]CN + [H]; 92.0
- N-H: C#CC[N]CCN + [H]; 96.2
- N-H: C#CCNCC[NH] + [H]; 99.9
- C-C: [C]#C + [CH2]NCCN; 116.3
- C-H: [C]#CCNCCN + [H]; 132.1

Cc1cc2ccc(S)cc2o1:

- S-H: Cc1cc2ccc([S])cc2o1 + [H]; 78.1
- C-H: [CH2]c1cc2ccc(S)cc2o1 + [H]; 86.2
- C-S: Cc1cc2cc[c]cc2o1 + [SH]; 87.6
- C-H: Cc1cc2c[c]c(S)cc2o1 + [H]; 113.3
- C-H: Cc1cc2[c]cc(S)cc2o1 + [H]; 113.3
- C-C: [CH3] + Sc1ccc2c[c]oc2c1; 113.7
- C-H: Cc1cc2ccc(S)[c]c2o1 + [H]; 115.1
- C-H: Cc1[c]c2ccc(S)cc2o1 + [H]; 120.1

CCCNCS:

- C-S: [CH2]NCCC + [SH]; 69.1
- C-N: CCC[NH] + [CH2]S; 78.1
- C-C: [CH2]C + [CH2]NCS; 81.6
- C-N: [CH2]CC + [NH]CS; 83.7
- S-H: CCCNC[S] + [H]; 87.0
- C-C: [CH3] + [CH2]CNCS; 89.6
- C-H: CCCN[CH]S + [H]; 90.0
- C-H: CC[CH]NCS + [H]; 92.0
- N-H: CCC[N]CS + [H]; 95.4
- C-H: C[CH]CNCS + [H]; 98.9
- C-H: [CH2]CCNCS + [H]; 101.5

COC(=O)c1ccc(N(C)C)o1:

- C-N: C[N]c1ccc(C(=O)OC)o1 + [CH3]; 62.6
- C-O: [CH3] + CN(C)c1ccc(C([O])=O)o1; 83.8
- C-H: [CH2]N(C)c1ccc(C(=O)OC)o1 + [H]; 91.9
- C-O: C[O] + CN(C)c1ccc([C]=O)o1; 98.1
- C-H: [CH2]OC(=O)c1ccc(N(C)C)o1 + [H]; 98.7
- C-N: COC(=O)c1cc[c]o1 + C[N]C; 106.2
- C-C: CO[C]=O + CN(C)c1cc[c]o1; 116.2
- C-H: COC(=O)c1[c]cc(N(C)C)o1 + [H]; 120.1
- C-H: COC(=O)c1c[c]c(N(C)C)o1 + [H]; 120.4

C#CC(C)CCC(C)C:

- C-C: C#C[CH]C + [CH2]CC(C)C; 77.5
- C-C: C#C[CH]CCC(C)C + [CH3]; 78.0
- C-H: C#C[C](C)CCC(C)C + [H]; 87.0
- C-C: C#CC(C)C[CH2] + C[CH]C; 87.3
- C-C: C#CC(C)CC[CH]C + [CH3]; 87.9
- C-C: C#CC([CH2])C + [CH2]C(C)C; 90.3
- C-H: C#CC(C)CC[C](C)C + [H]; 96.4
- C-H: C#CC(C)C[CH]C(C)C + [H]; 99.1
- C-H: C#CC(C)[CH]CC(C)C + [H]; 99.5
- C-H: C#CC(C)CCC([CH2])C + [H]; 101.6
- C-H: C#CC([CH2])CCC(C)C + [H]; 103.2
- C-C: [C]#C + C[CH]CCC(C)C; 123.8
- C-H: [C]#CC(C)CCC(C)C + [H]; 133.0

CC(=O)OCOC(=O)C(O)Cl:

- C-Cl: CC(=O)OCOC(=O)[CH]O + [Cl]; 69.6
- C-C: CC(=O)OCO[C]=O + O[CH]Cl; 87.5
- C-H: CC(=O)OCOC(=O)[C](O)Cl + [H]; 88.0
- C-O: CC([O])=O + [CH2]OC(=O)C(O)Cl; 89.8
- C-O: CC(=O)OCOC(=O)[CH]Cl + [OH]; 90.3
- C-C: [CH3] + O=[C]OCOC(=O)C(O)Cl; 95.9
- C-O: C[C]=O + [O]COC(=O)C(O)Cl; 96.4
- C-O: CC(=O)OC[O] + O=[C]C(O)Cl; 98.3
- C-H: [CH2]C(=O)OCOC(=O)C(O)Cl + [H]; 98.6
- C-H: CC(=O)O[CH]OC(=O)C(O)Cl + [H]; 101.3
- O-H: CC(=O)OCOC(=O)C([O])Cl + [H]; 111.9

O=C(Cc1ccc([N+](=O)[O-])cc1)C(O)CO:

- C-C: O=C([CH]O)Cc1ccc([N+](=O)[O-])cc1 + [CH2]O; 70.5
- C-C: O=[C]C(O)CO + [CH2]c1ccc([N+](=O)[O-])cc1; 73.7
- C-H: O=C(Cc1ccc([N+](=O)[O-])cc1)[C](O)CO + [H]; 81.8
- C-C: O=[C]Cc1ccc([N+](=O)[O-])cc1 + O[CH]CO; 82.1
- C-H: O=C([CH]c1ccc([N+](=O)[O-])cc1)C(O)CO + [H]; 84.2
- C-O: O=C([CH]CO)Cc1ccc([N+](=O)[O-])cc1 + [OH]; 90.6
- C-H: O=C(Cc1ccc([N+](=O)[O-])cc1)C(O)[CH]O + [H]; 96.1
- C-O: [CH2]C(O)C(=O)Cc1ccc([N+](=O)[O-])cc1 + [OH]; 97.0
- C-C: [CH2]C(=O)C(O)CO + O=[N+]([O-])c1cc[c]cc1; 97.3
- O-H: [O]CC(O)C(=O)Cc1ccc([N+](=O)[O-])cc1 + [H]; 107.1
- O-H: [O]C(CO)C(=O)Cc1ccc([N+](=O)[O-])cc1 + [H]; 108.6
- C-H: O=C(Cc1[c]cc([N+](=O)[O-])cc1)C(O)CO + [H]; 113.7
- C-H: O=C(Cc1c[c]c([N+](=O)[O-])cc1)C(O)CO + [H]; 115.7